## Computed effects of one substituent (isolated molecules, 298.15 K, machine-learned potential, ±0.5 kcal/mol)

### Bond dissociation enthalpy

substituent	molecule	product	bond dissociation enthalpy (kcal/mol)
dimethylamino	CN(C)CC(=O)CN(C)C	[CH2]N(C)C + CN(C)C[C]=O	72.9
tert-butyl	CN(C)CC(=O)CC(C)(C)C	[CH2]N(C)C + CC(C)(C)C[C]=O	73.6
methoxy	COCC(=O)CN(C)C	COC[C]=O + [CH2]N(C)C	74.0
amino	CN(C)CC(=O)CN	[CH2]N(C)C + NC[C]=O	74.3
H	CC(=O)CN(C)C	C[C]=O + [CH2]N(C)C	74.5
aminomethyl	CN(C)CC(=O)CCN	[CH2]N(C)C + NCC[C]=O	74.5
methyl	CCC(=O)CN(C)C	CC[C]=O + [CH2]N(C)C	74.6
ethyl	CCCC(=O)CN(C)C	CCC[C]=O + [CH2]N(C)C	74.6
isopropyl	CC(C)CC(=O)CN(C)C	CC(C)C[C]=O + [CH2]N(C)C	74.7
vinyl	C=CCC(=O)CN(C)C	C=CC[C]=O + [CH2]N(C)C	74.7
bromo	CN(C)CC(=O)CBr	[CH2]N(C)C + O=[C]CBr	74.8
chloro	CN(C)CC(=O)CCl	[CH2]N(C)C + O=[C]CCl	75.0
cyclopropyl	CN(C)CC(=O)CC1CC1	[CH2]N(C)C + O=[C]CC1CC1	75.0
fluoro	CN(C)CC(=O)CF	[CH2]N(C)C + O=[C]CF	75.1
mercapto	CN(C)CC(=O)CS	[CH2]N(C)C + O=[C]CS	75.8
hydroxymethyl	CN(C)CC(=O)CCO	[CH2]N(C)C + O=[C]CCO	75.9
methylthio	CSCC(=O)CN(C)C	CSC[C]=O + [CH2]N(C)C	76.0
trifluoromethyl	CN(C)CC(=O)CC(F)(F)F	[CH2]N(C)C + O=[C]CC(F)(F)F	76.0
benzyl	CN(C)CC(=O)CCc1ccccc1	[CH2]N(C)C + O=[C]CCc1ccccc1	76.1
diazomethyl	CN(C)CC(=O)CC=[N+]=[N-]	[CH2]N(C)C + [N-]=[N+]=CC[C]=O	76.1
ethynyl	C#CCC(=O)CN(C)C	C#CC[C]=O + [CH2]N(C)C	76.2
phenyl	CN(C)CC(=O)Cc1ccccc1	[CH2]N(C)C + O=[C]Cc1ccccc1	76.3
carbamoyl	CN(C)CC(=O)CC(N)=O	[CH2]N(C)C + NC(=O)C[C]=O	76.5
nitrosooxy	CN(C)CC(=O)CON=O	[CH2]N(C)C + O=[C]CON=O	76.5
acetoxy	CC(=O)OCC(=O)CN(C)C	CC(=O)OC[C]=O + [CH2]N(C)C	76.9
formyl	CN(C)CC(=O)CC=O	[CH2]N(C)C + O=[C]CC=O	77.1
acetyl	CC(=O)CC(=O)CN(C)C	CC(=O)C[C]=O + [CH2]N(C)C	77.2
acetamido	CC(=O)NCC(=O)CN(C)C	CC(=O)NC[C]=O + [CH2]N(C)C	77.7
methoxycarbonyl	COC(=O)CC(=O)CN(C)C	COC(=O)C[C]=O + [CH2]N(C)C	77.7
hydroxy	CN(C)CC(=O)CO	[CH2]N(C)C + O=[C]CO	77.7
carboxy	CN(C)CC(=O)CC(=O)O	[CH2]N(C)C + O=[C]CC(=O)O	77.8
nitro	CN(C)CC(=O)C[N+](=O)[O-]	[CH2]N(C)C + O=[C]C[N+](=O)[O-]	78.3
nitroamino	CN(C)CC(=O)CN[N+](=O)[O-]	[CH2]N(C)C + O=[C]CN[N+](=O)[O-]	78.3
cyano	CN(C)CC(=O)CC#N	[CH2]N(C)C + N#CC[C]=O	78.4
methylsulfonyl	CN(C)CC(=O)CS(C)(=O)=O	[CH2]N(C)C + CS(=O)(=O)C[C]=O	79.2

substituent	molecule	product	bond dissociation enthalpy (kcal/mol)
vinyl	C=CCOC	C=C[CH]OC + [H]	80.6
4-nitrophenyl	COCc1ccc([N+](=O)[O-])cc1	CO[CH]c1ccc([N+](=O)[O-])cc1 + [H]	81.2
4-cyanophenyl	COCc1ccc(C#N)cc1	CO[CH]c1ccc(C#N)cc1 + [H]	81.5
4-(trifluoromethyl)phenyl	COCc1ccc(C(F)(F)F)cc1	CO[CH]c1ccc(C(F)(F)F)cc1 + [H]	82.4
4-pyridyl	COCc1ccncc1	CO[CH]c1ccncc1 + [H]	82.8
formyl	COCC=O	CO[CH]C=O + [H]	82.9
phenyl	COCc1ccccc1 (methoxymethylbenzene)	CO[CH]c1ccccc1 + [H]	83.3
4-methylphenyl	COCc1ccc(C)cc1	CO[CH]c1ccc(C)cc1 + [H]	83.5
ethynyl	C#CCOC (methoxymethylacetylene)	C#C[CH]OC + [H]	83.9
4-methoxyphenyl	COCc1ccc(OC)cc1	CO[CH]c1ccc(OC)cc1 + [H]	83.9
propynyl	CC#CCOC	CC#C[CH]OC + [H]	84.1
cyano	COCC#N	CO[CH]C#N + [H]	86.6
dihydroxyboryl	COCB(O)O	CO[CH]B(O)O + [H]	88.0
carbamoyl	COCC(N)=O	CO[CH]C(N)=O + [H]	89.1
silyl	COC[SiH3]	CO[CH][SiH3] + [H]	89.9
trimethylsilyl	COC[Si](C)(C)C	CO[CH][Si](C)(C)C + [H]	90.3
nitro	COC[N+](=O)[O-]	CO[CH][N+](=O)[O-] + [H]	91.6
dimethylphosphino	COCP(C)C	CO[CH]P(C)C + [H]	91.7
chloromethyl	COCCCl	CO[CH]CCl + [H]	92.7
oxiranyl	COCC1CO1 (methoxymethyloxirane)	CO[CH]C1CO1 + [H]	93.1
dimethylamino	COCN(C)C	CO[CH]N(C)C + [H]	93.4
cyclopropyl	COCC1CC1 (methoxymethylcyclopropane)	CO[CH]C1CC1 + [H]	93.4
cyclobutyl	COCC1CCC1 (methoxymethylcyclobutane)	CO[CH]C1CCC1 + [H]	93.9
mercapto	COCS	CO[CH]S + [H]	94.1
amino	COCN	CO[CH]N + [H]	94.8
methyl	CCOC	C[CH]OC + [H]	95.0
ethyl	CCCOC	CC[CH]OC + [H]	95.3
methylsulfinyl	COCS(C)=O	CO[CH]S(C)=O + [H]	95.4
difluoromethyl	COCC(F)F	CO[CH]C(F)F + [H]	95.4
isopropyl	COCC(C)C	CO[CH]C(C)C + [H]	95.4
aminomethyl	COCCN	CO[CH]CN + [H]	95.5
carboxymethyl	COCCC(=O)O	CO[CH]CC(=O)O + [H]	95.6
tert-butyl	COCC(C)(C)C	CO[CH]C(C)(C)C + [H]	95.9
trifluoromethyl	COCC(F)(F)F	CO[CH]C(F)(F)F + [H]	95.9
hydroxymethyl	COCCO	CO[CH]CO + [H]	95.9
propargyl	C#CCCOC	C#CC[CH]OC + [H]	96.0
hydroxy	COCO	CO[CH]O + [H]	96.2
methylsulfonyl	COCS(C)(=O)=O	CO[CH]S(C)(=O)=O + [H]	96.4
bromo	COCBr	CO[CH]Br + [H]	96.8
phenoxy	COCOc1ccccc1	CO[CH]Oc1ccccc1 + [H]	97.5

### Proton affinity

substituent	molecule	product	proton affinity (kcal/mol)
cyano	CC(C)c1ccnc(C#N)c1	CC(C)c1cc[nH+]c(C#N)c1	214.7
nitro	CC(C)c1ccnc([N+](=O)[O-])c1	CC(C)c1cc[nH+]c([N+](=O)[O-])c1	215.0
fluoro	CC(C)c1ccnc(F)c1	CC(C)c1cc[nH+]c(F)c1	217.5
trifluoromethyl	CC(C)c1ccnc(C(F)(F)F)c1	CC(C)c1cc[nH+]c(C(F)(F)F)c1	218.0
methylsulfonyl	CC(C)c1ccnc(S(C)(=O)=O)c1	CC(C)c1cc[nH+]c(S(C)(=O)=O)c1	220.5
chloro	CC(C)c1ccnc(Cl)c1	CC(C)c1cc[nH+]c(Cl)c1	221.4
bromo	CC(C)c1ccnc(Br)c1	CC(C)c1cc[nH+]c(Br)c1	222.2
formyl	CC(C)c1ccnc(C=O)c1	CC(C)c1cc[nH+]c(C=O)c1	223.4
hydroxy	CC(C)c1ccnc(O)c1	CC(C)c1cc[nH+]c(O)c1	223.4
carboxy	CC(C)c1ccnc(C(=O)O)c1	CC(C)c1cc[nH+]c(C(=O)O)c1	223.5
carbamoyl	CC(C)c1ccnc(C(N)=O)c1	CC(C)c1cc[nH+]c(C(N)=O)c1	224.9
mercapto	CC(C)c1ccnc(S)c1	CC(C)c1cc[nH+]c(S)c1	225.2
acetyl	CC(=O)c1cc(C(C)C)ccn1	CC(=O)c1cc(C(C)C)cc[nH+]1	227.3
H	CC(C)c1ccncc1	CC(C)c1cc[nH+]cc1	228.0
ethynyl	C#Cc1cc(C(C)C)ccn1	C#Cc1cc(C(C)C)cc[nH+]1	228.1
methoxy	COc1cc(C(C)C)ccn1	COc1cc(C(C)C)cc[nH+]1	228.3
methylthio	CSc1cc(C(C)C)ccn1	CSc1cc(C(C)C)cc[nH+]1	228.8
acetoxy	CC(=O)Oc1cc(C(C)C)ccn1	CC(=O)Oc1cc(C(C)C)cc[nH+]1	229.8
vinyl	C=Cc1cc(C(C)C)ccn1	C=Cc1cc(C(C)C)cc[nH+]1	230.2
methoxycarbonyl	COC(=O)c1cc(C(C)C)ccn1	COC(=O)c1cc(C(C)C)cc[nH+]1	230.7
amino	CC(C)c1ccnc(N)c1	CC(C)c1cc[nH+]c(N)c1	231.5
cyclopropyl	CC(C)c1ccnc(C2CC2)c1	CC(C)c1cc[nH+]c(C2CC2)c1	232.2
hydroxymethyl	CC(C)c1ccnc(CO)c1	CC(C)c1cc[nH+]c(CO)c1	232.3
ethyl	CCc1cc(C(C)C)ccn1	CCc1cc(C(C)C)cc[nH+]1	232.5
isopropyl	CC(C)c1ccnc(C(C)C)c1	CC(C)c1cc[nH+]c(C(C)C)c1	233.0
phenyl	CC(C)c1ccnc(-c2ccccc2)c1	CC(C)c1cc[nH+]c(-c2ccccc2)c1	233.4
tert-butyl	CC(C)c1ccnc(C(C)(C)C)c1	CC(C)c1cc[nH+]c(C(C)(C)C)c1	234.2
benzyl	CC(C)c1ccnc(Cc2ccccc2)c1	CC(C)c1cc[nH+]c(Cc2ccccc2)c1	236.2
dimethylamino	CC(C)c1ccnc(N(C)C)c1	CC(C)c1cc[nH+]c(N(C)C)c1	237.2
aminomethyl	CC(C)c1ccnc(CN)c1	CC(C)c1cc[nH+]c(CN)c1	238.3